One bond to hydrogen stretched or pressed, computed positions (Å) and forces (eV/Å, ±0.009). Atoms in the order of the SMILES, hydrogens last

molecule	bond	relaxed length (Å)	length (Å)	force on H, away from its neighbour (eV/Å)	energy above the relaxed shape (eV)
C=C(C)[C@@H]1NC(=O)[C@@H]1c1ccccc1	C8–H22	1.089	1.306	-3.909	0.522
CCC(=O)SCCl	C6–H14	1.084	1.194	-2.711	0.164
C=C[C@@H](CN)N/C=C\P(C)C	C7–H21	1.085	0.998	3.844	0.153

C=C(C)[C@@H]1NC(=O)[C@@H]1c1ccccc1

atom x y z Fx Fy Fz
C1 0.992 -0.414 -2.411 0.053 0.012 -0.029
C2 -0.214 -0.458 -1.846 -0.041 -0.004 0.046
C3 -0.917 -1.739 -1.518 -0.001 -0.030 -0.018
C4 -0.973 0.778 -1.479 -0.136 0.015 -0.002
N5 -0.345 2.057 -1.791 0.006 -0.027 0.043
C6 -0.297 2.522 -0.507 -0.165 0.092 0.060
O7 0.103 3.547 -0.025 0.013 -0.025 -0.005
C8 -0.951 1.234 0.036 -3.133 0.674 1.092
C9 -0.184 0.430 1.034 -0.223 0.003 0.094
C10 1.212 0.415 1.029 -0.009 0.064 -0.065
C11 1.913 -0.361 1.943 -0.007 -0.024 0.023
C12 1.229 -1.132 2.878 -0.022 0.004 -0.002
C13 -0.161 -1.116 2.898 0.021 0.002 -0.017
C14 -0.860 -0.337 1.983 0.023 -0.043 0.036
H15 1.517 -1.323 -2.666 -0.006 0.007 0.004
H16 1.482 0.526 -2.622 -0.011 -0.013 0.003
H17 -1.098 -1.812 -0.444 0.002 0.000 0.013
H18 -1.889 -1.788 -2.015 0.006 0.005 -0.001
H19 -0.328 -2.600 -1.826 -0.008 0.014 0.005
H20 -1.997 0.705 -1.854 0.015 -0.004 -0.003
H21 -0.156 2.516 -2.667 0.003 -0.016 0.023
H22 -2.157 1.482 0.473 3.617 -0.719 -1.296
H23 1.751 1.023 0.314 0.000 -0.004 0.009
H24 2.994 -0.359 1.931 -0.003 0.002 -0.006
H25 1.776 -1.732 3.591 0.005 -0.001 0.001
H26 -0.701 -1.703 3.628 0.000 0.001 -0.001
H27 -1.942 -0.320 2.006 0.001 0.015 -0.007

CCC(=O)SCCl

atom x y z Fx Fy Fz
C1 1.840 1.445 -0.574 -0.003 -0.003 -0.013
C2 0.476 0.900 -0.956 0.013 0.000 0.026
C3 -0.077 -0.041 0.086 -0.017 0.021 -0.030
O4 0.521 -0.417 1.058 0.043 0.013 0.012
S5 -1.759 -0.557 -0.268 0.035 -0.043 0.105
C6 -1.974 -1.695 1.092 1.348 0.827 1.948
Cl7 -1.406 -3.344 0.735 -0.001 0.048 0.016
H8 1.791 1.990 0.366 -0.005 0.009 0.011
H9 2.206 2.118 -1.346 -0.001 0.001 -0.009
H10 2.556 0.637 -0.449 0.009 -0.005 0.001
H11 0.515 0.348 -1.898 0.001 -0.008 -0.004
H12 -0.253 1.700 -1.104 -0.007 0.002 -0.005
H13 -3.032 -1.752 1.317 0.019 0.022 0.062
H14 -1.345 -1.294 2.024 -1.436 -0.885 -2.122

C=C[C@@H](CN)N/C=C\P(C)C

atom x y z Fx Fy Fz
C1 0.720 3.470 -0.303 0.010 0.009 -0.009
C2 -0.211 2.539 -0.500 -0.008 0.006 -0.027
C3 -0.883 1.777 0.605 0.015 0.008 0.011
C4 -2.390 1.976 0.590 -0.012 0.014 0.023
N5 -2.974 1.371 1.778 -0.023 0.034 -0.014
N6 -0.603 0.344 0.532 -0.042 -0.068 -0.077
C7 0.649 -0.096 0.914 -1.440 -1.916 -2.755
C8 1.311 -1.155 0.412 -0.028 -0.053 -0.060
P9 0.690 -2.117 -0.978 0.003 -0.007 -0.010
C10 2.245 -2.334 -1.931 -0.003 0.008 -0.006
C11 0.587 -3.789 -0.221 -0.017 -0.013 -0.009
H12 1.188 3.989 -1.128 -0.007 -0.012 0.003
H13 1.038 3.738 0.696 -0.001 0.005 0.011
H14 -0.510 2.279 -1.512 0.005 -0.001 0.016
H15 -0.505 2.127 1.568 -0.008 0.003 -0.005
H16 -2.782 1.574 -0.356 0.010 0.002 0.002
H17 -2.599 3.046 0.597 0.002 -0.014 -0.004
H18 -2.728 0.390 1.806 0.006 -0.023 -0.003
H19 -3.983 1.430 1.751 0.018 -0.007 0.003
H20 -0.922 -0.089 -0.327 -0.021 0.003 -0.011
H21 1.040 0.429 1.667 1.525 2.011 2.899
H22 2.252 -1.426 0.881 -0.003 0.006 -0.002
H23 2.541 -1.381 -2.365 -0.003 0.000 0.002
H24 2.081 -3.045 -2.741 0.000 0.000 0.006
H25 3.052 -2.701 -1.295 0.008 -0.005 0.001
H26 0.385 -4.528 -0.997 0.004 0.018 0.020
H27 -0.232 -3.811 0.497 0.009 -0.001 -0.007
H28 1.513 -4.053 0.291 0.004 -0.005 0.000